Bond dissociation enthalpy by substituent, calculated (isolated molecules, 298.15 K, machine-learned potential, ±2 kJ/mol)

| substituent | molecule | product | bond dissociation enthalpy (kJ/mol) |
| --- | --- | --- | --- |
| H | FC(F)(F)c1ccccc1 (trifluoromethylbenzene) | FC(F)(F)c1c[c]ccc1 + [H] | 474 |
| vinyl | C=Cc1cccc(C(F)(F)F)c1 | C=Cc1c[c]cc(C(F)(F)F)c1 + [H] | 474 |
| acetoxy | CC(=O)Oc1cccc(C(F)(F)F)c1 | CC(=O)Oc1c[c]cc(C(F)(F)F)c1 + [H] | 475 |
| mercapto | FC(F)(F)c1cccc(S)c1 | FC(F)(F)c1c[c]cc(S)c1 + [H] | 474 |
| chloromethyl | FC(F)(F)c1cccc(CCl)c1 | FC(F)(F)c1c[c]cc(CCl)c1 + [H] | 475 |
| chloro | FC(F)(F)c1cccc(Cl)c1 | FC(F)(F)c1c[c]cc(Cl)c1 + [H] | 475 |
| ethynyl | C#Cc1cccc(C(F)(F)F)c1 | C#Cc1c[c]cc(C(F)(F)F)c1 + [H] | 475 |
| cyclobutyl | FC(F)(F)c1cccc(C2CCC2)c1 | FC(F)(F)c1c[c]cc(C2CCC2)c1 + [H] | 473 |
| cyano | N#Cc1cccc(C(F)(F)F)c1 | N#Cc1c[c]cc(C(F)(F)F)c1 + [H] | 477 |
| 4-fluorophenyl | Fc1ccc(-c2cccc(C(F)(F)F)c2)cc1 | Fc1ccc(-c2c[c]cc(C(F)(F)F)c2)cc1 + [H] | 474 |
| hydroxymethyl | OCc1cccc(C(F)(F)F)c1 | OCc1c[c]cc(C(F)(F)F)c1 + [H] | 474 |
| methoxycarbonyl | COC(=O)c1cccc(C(F)(F)F)c1 | COC(=O)c1c[c]cc(C(F)(F)F)c1 + [H] | 476 |
| methyl | Cc1cccc(C(F)(F)F)c1 | Cc1c[c]cc(C(F)(F)F)c1 + [H] | 473 |
| benzyl | FC(F)(F)c1cccc(Cc2ccccc2)c1 | FC(F)(F)c1c[c]cc(Cc2ccccc2)c1 + [H] | 473 |
| carbamoyl | NC(=O)c1cccc(C(F)(F)F)c1 | NC(=O)c1c[c]cc(C(F)(F)F)c1 + [H] | 475 |
| cyclopropyl | FC(F)(F)c1cccc(C2CC2)c1 | FC(F)(F)c1c[c]cc(C2CC2)c1 + [H] | 473 |
| trifluoromethyl | FC(F)(F)c1cccc(C(F)(F)F)c1 | FC(F)(F)c1c[c]cc(C(F)(F)F)c1 + [H] | 477 |
| methoxy | COc1cccc(C(F)(F)F)c1 | COc1c[c]cc(C(F)(F)F)c1 + [H] | 474 |
| methylsulfonyl | CS(=O)(=O)c1cccc(C(F)(F)F)c1 | CS(=O)(=O)c1c[c]cc(C(F)(F)F)c1 + [H] | 476 |

| substituent | molecule | product | bond dissociation enthalpy (kJ/mol) |
| --- | --- | --- | --- |
| phenyl | CN(C)CNC(=O)NCc1ccccc1 | CN(C)[CH]NC(=O)NCc1ccccc1 + [H] | 388 |
| acetyl | CC(=O)CNC(=O)NCN(C)C | CC(=O)CNC(=O)N[CH]N(C)C + [H] | 386 |
| hydroxymethyl | CN(C)CNC(=O)NCCO | CN(C)[CH]NC(=O)NCCO + [H] | 388 |
| vinyl | C=CCNC(=O)NCN(C)C | C=CCNC(=O)N[CH]N(C)C + [H] | 388 |
| bromo | CN(C)CNC(=O)NCBr | CN(C)[CH]NC(=O)NCBr + [H] | 389 |
| nitro | CN(C)CNC(=O)NC[N+](=O)[O-] | CN(C)[CH]NC(=O)NC[N+](=O)[O-] + [H] | 390 |
| trifluoromethyl | CN(C)CNC(=O)NCC(F)(F)F | CN(C)[CH]NC(=O)NCC(F)(F)F + [H] | 386 |
| benzyl | CN(C)CNC(=O)NCCc1ccccc1 | CN(C)[CH]NC(=O)NCCc1ccccc1 + [H] | 389 |
| methylsulfonyl | CN(C)CNC(=O)NCS(C)(=O)=O | CN(C)[CH]NC(=O)NCS(C)(=O)=O + [H] | 389 |
| hydroxy | CN(C)CNC(=O)NCO | CN(C)[CH]NC(=O)NCO + [H] | 389 |
| isopropyl | CC(C)CNC(=O)NCN(C)C | CC(C)CNC(=O)N[CH]N(C)C + [H] | 390 |
| cyano | CN(C)CNC(=O)NCC#N | CN(C)[CH]NC(=O)NCC#N + [H] | 390 |
| H | CNC(=O)NCN(C)C | CNC(=O)N[CH]N(C)C + [H] | 380 |
| ethynyl | C#CCNC(=O)NCN(C)C | C#CCNC(=O)N[CH]N(C)C + [H] | 390 |
| ethyl | CCCNC(=O)NCN(C)C | CCCNC(=O)N[CH]N(C)C + [H] | 387 |
| mercapto | CN(C)CNC(=O)NCS | CN(C)[CH]NC(=O)NCS + [H] | 388 |
| chloro | CN(C)CNC(=O)NCCl | CN(C)[CH]NC(=O)NCCl + [H] | 388 |
| acetoxy | CC(=O)OCNC(=O)NCN(C)C | CC(=O)OCNC(=O)N[CH]N(C)C + [H] | 377 |
| methoxy | COCNC(=O)NCN(C)C | COCNC(=O)N[CH]N(C)C + [H] | 389 |
| cyclopropyl | CN(C)CNC(=O)NCC1CC1 | CN(C)[CH]NC(=O)NCC1CC1 + [H] | 388 |
| formyl | CN(C)CNC(=O)NCC=O | CN(C)[CH]NC(=O)NCC=O + [H] | 386 |
| aminomethyl | CN(C)CNC(=O)NCCN | CN(C)[CH]NC(=O)NCCN + [H] | 389 |
| tert-butyl | CN(C)CNC(=O)NCC(C)(C)C | CN(C)[CH]NC(=O)NCC(C)(C)C + [H] | 387 |
| methyl | CCNC(=O)NCN(C)C | CCNC(=O)N[CH]N(C)C + [H] | 388 |
| carbamoyl | CN(C)CNC(=O)NCC(N)=O | CN(C)[CH]NC(=O)NCC(N)=O + [H] | 388 |
| dimethylamino | CN(C)CNC(=O)NCN(C)C | CN(C)[CH]NC(=O)NCN(C)C + [H] | 389 |
| carboxy | CN(C)CNC(=O)NCC(=O)O | CN(C)[CH]NC(=O)NCC(=O)O + [H] | 389 |
| methylthio | CSCNC(=O)NCN(C)C | CSCNC(=O)N[CH]N(C)C + [H] | 387 |
| acetamido | CC(=O)NCNC(=O)NCN(C)C | CC(=O)NCNC(=O)N[CH]N(C)C + [H] | 386 |
| methoxycarbonyl | COC(=O)CNC(=O)NCN(C)C | COC(=O)CNC(=O)N[CH]N(C)C + [H] | 386 |
| fluoro | CN(C)CNC(=O)NCF | CN(C)[CH]NC(=O)NCF + [H] | 389 |
| amino | CN(C)CNC(=O)NCN | CN(C)[CH]NC(=O)NCN + [H] | 389 |

| substituent | molecule | product | bond dissociation enthalpy (kJ/mol) |
| --- | --- | --- | --- |
| cyclopropyl | C=CCS(=O)(=O)NCC1CC1 | C=C[CH]S(=O)(=O)NCC1CC1 + [H] | 369 |
| trifluoromethyl | C=CCS(=O)(=O)NCC(F)(F)F | C=C[CH]S(=O)(=O)NCC(F)(F)F + [H] | 369 |
| carboxy | C=CCS(=O)(=O)NCC(=O)O | C=C[CH]S(=O)(=O)NCC(=O)O + [H] | 363 |
| H | C=CCS(=O)(=O)NC | C=C[CH]S(=O)(=O)NC + [H] | 366 |
| amino | C=CCS(=O)(=O)NCN | C=C[CH]S(=O)(=O)NCN + [H] | 366 |
| tert-butyl | C=CCS(=O)(=O)NCC(C)(C)C | C=C[CH]S(=O)(=O)NCC(C)(C)C + [H] | 368 |
| acetamido | C=CCS(=O)(=O)NCNC(C)=O | C=C[CH]S(=O)(=O)NCNC(C)=O + [H] | 367 |
| acetyl | C=CCS(=O)(=O)NCC(C)=O | C=C[CH]S(=O)(=O)NCC(C)=O + [H] | 365 |
| chloro | C=CCS(=O)(=O)NCCl | C=C[CH]S(=O)(=O)NCCl + [H] | 364 |
| methylthio | C=CCS(=O)(=O)NCSC | C=C[CH]S(=O)(=O)NCSC + [H] | 369 |
| cyano | C=CCS(=O)(=O)NCC#N | C=C[CH]S(=O)(=O)NCC#N + [H] | 371 |
| ethynyl | C#CCNS(=O)(=O)CC=C | C#CCNS(=O)(=O)[CH]C=C + [H] | 369 |
| phenyl | C=CCS(=O)(=O)NCc1ccccc1 | C=C[CH]S(=O)(=O)NCc1ccccc1 + [H] | 370 |
| methoxy | C=CCS(=O)(=O)NCOC | C=C[CH]S(=O)(=O)NCOC + [H] | 372 |
| vinyl | C=CCNS(=O)(=O)CC=C | C=C[CH]S(=O)(=O)NCC=C + [H] | 366 |
| formyl | C=CCS(=O)(=O)NCC=O | C=C[CH]S(=O)(=O)NCC=O + [H] | 365 |
| methyl | C=CCS(=O)(=O)NCC | C=C[CH]S(=O)(=O)NCC + [H] | 367 |
| nitro | C=CCS(=O)(=O)NC[N+](=O)[O-] | C=C[CH]S(=O)(=O)NC[N+](=O)[O-] + [H] | 365 |
| ethyl | C=CCS(=O)(=O)NCCC | C=C[CH]S(=O)(=O)NCCC + [H] | 366 |
| methoxycarbonyl | C=CCS(=O)(=O)NCC(=O)OC | C=C[CH]S(=O)(=O)NCC(=O)OC + [H] | 360 |
| isopropyl | C=CCS(=O)(=O)NCC(C)C | C=C[CH]S(=O)(=O)NCC(C)C + [H] | 369 |
| aminomethyl | C=CCS(=O)(=O)NCCN | C=C[CH]S(=O)(=O)NCCN + [H] | 368 |
| hydroxymethyl | C=CCS(=O)(=O)NCCO | C=C[CH]S(=O)(=O)NCCO + [H] | 368 |
| mercapto | C=CCS(=O)(=O)NCS | C=C[CH]S(=O)(=O)NCS + [H] | 374 |
| benzyl | C=CCS(=O)(=O)NCCc1ccccc1 | C=C[CH]S(=O)(=O)NCCc1ccccc1 + [H] | 364 |
| acetoxy | C=CCS(=O)(=O)NCOC(C)=O | C=C[CH]S(=O)(=O)NCOC(C)=O + [H] | 361 |
| carbamoyl | C=CCS(=O)(=O)NCC(N)=O | C=C[CH]S(=O)(=O)NCC(N)=O + [H] | 364 |
| dimethylamino | C=CCS(=O)(=O)NCN(C)C | C=C[CH]S(=O)(=O)NCN(C)C + [H] | 371 |
| methylsulfonyl | C=CCS(=O)(=O)NCS(C)(=O)=O | C=C[CH]S(=O)(=O)NCS(C)(=O)=O + [H] | 373 |
| bromo | C=CCS(=O)(=O)NCBr | C=C[CH]S(=O)(=O)NCBr + [H] | 372 |
| fluoro | C=CCS(=O)(=O)NCF | C=C[CH]S(=O)(=O)NCF + [H] | 372 |
| hydroxy | C=CCS(=O)(=O)NCO | C=C[CH]S(=O)(=O)NCO + [H] | 364 |